Geometry (computed, isolated molecules, Å, at the energy minimum):

FC(F)/C=C\P, C3H5F2P

11
FC(F)/C=C\P
P -1.414 -0.239 -1.480
F 0.467 1.075 2.068
H -1.952 0.567 -0.455
H 0.161 -2.019 -0.821
F 1.927 1.631 0.546
C 0.728 1.016 0.732
C 0.819 -0.400 0.290
H -2.322 -1.294 -1.255
C -0.029 -0.985 -0.559
H -0.031 1.602 0.218
H 1.646 -0.954 0.716

Rotational constants (GHz): 5.655, 1.339, 1.313

O=C[C@H](/C=C\B(O)O)OC(F)(F)F, C5H6BF3O4

19
O=C[C@H](/C=C\B(O)O)OC(F)(F)F
H -1.505 -2.148 0.504
H 1.541 -0.932 -1.403
H -0.943 2.669 -2.890
H 0.073 0.133 0.979
C 0.834 -0.223 -0.988
O -1.131 2.839 -1.968
O 0.933 -1.765 0.819
C -1.257 -1.201 -0.004
O -2.043 -0.615 -0.698
F 1.698 -0.673 2.599
O -0.728 2.131 0.221
F 1.729 -2.825 2.518
C 1.054 -1.754 2.153
H 1.060 1.099 -2.548
F -0.136 -1.770 2.771
B -0.487 1.992 -1.113
H -1.394 2.800 0.391
C 0.545 0.926 -1.608
C 0.159 -0.686 0.264

Rotational constants (GHz): 1.598, 0.410, 0.394

C=C([C@H](O)c1ccc(COC(=O)OC)cc1)C(C)(C)C, C16H22O4

42
C=C([C@H](O)c1ccc(COC(=O)OC)cc1)C(C)(C)C
H 0.967 -0.134 -3.318
H 2.476 0.860 1.402
C -1.102 -0.960 -1.738
C -0.519 -1.546 1.792
C -0.872 -1.288 -3.204
O -1.595 -2.901 -0.400
H 2.741 0.838 3.865
C 1.422 2.917 3.636
C 0.035 -0.926 2.910
C -0.005 -1.294 0.526
H -1.120 -2.946 -4.561
H 0.222 -2.549 -1.160
C -0.577 -1.955 -0.712
H 0.289 5.903 3.665
C -1.630 -0.337 -4.126
O 2.363 2.962 2.885
H 1.490 -0.224 -0.585
H -0.374 -1.127 3.892
H -2.388 -2.841 -3.332
H 0.818 -1.392 -4.551
H 2.019 5.464 3.632
H -2.239 0.813 -1.983
H -1.860 0.320 -0.248
H -1.306 0.695 -3.994
C 1.685 0.617 3.992
C 1.017 5.174 3.329
C -1.319 -2.722 -3.512
H 1.229 -1.831 -2.897
C 1.640 0.183 1.510
H -0.797 -3.455 -2.901
C 1.113 -0.057 2.782
H 1.536 0.009 4.880
H -2.422 -2.415 -0.349
H -1.444 -0.615 -5.164
H -2.704 -0.388 -3.950
H -1.338 -2.240 1.903
C 1.082 -0.427 0.397
C 0.628 -1.153 -3.504
H 0.985 5.069 2.248
O 0.642 3.946 3.960
O 0.985 1.846 4.293
C -1.773 0.113 -1.307

Rotational constants (GHz): 0.644, 0.145, 0.130